# Enthalpies of isomers (calculated, isolated molecules, 298.15 K)

## C11H9ClO (±0.2 kcal/mol)

isomer,relative enthalpy (kcal/mol)
C=C/C=C(\C=O)c1ccc(Cl)cc1,2.6
C=C/C=C(/C=O)c1ccc(Cl)cc1,0.0

## C12H15ClN2O2 (±0.7 kcal/mol)

isomer,relative enthalpy (kcal/mol)
C[C@@H]1c2nc(Cl)[nH]c2[C@H]1C(=O)C(=O)C(C)(C)C,66.3
CC(=O)NCN(C)C(=O)Cc1ccc(Cl)cc1,0.0

## C6H9NO2 (±0.4 kcal/mol)

isomer,relative enthalpy (kcal/mol)
NCc1cocc1CO,5.2
CN(C)c1cocc1O,19.9
CCc1cc(N)c(O)o1,0.0
CC(C)c1cc(O)no1,12.6
COc1cocc1CN,18.8
COc1ccc(CN)o1,13.1
CN(C)c1ccc(O)o1,12.4
CCc1nc(OC)co1,3.6
CCc1cc(CO)no1,18.8
Cc1cc(CCO)on1,16.1
Cc1cc(CCO)no1,14.7
COCc1ccc(N)o1,12.2

## C7H13O2P (±0.5 kcal/mol)

isomer,relative enthalpy (kcal/mol)
COC(=O)C/C=C/P(C)C,30.7
C=CO[C@@H](O)/C=C/P(C)C,56.0
CP(C)CC(=O)C[C@@H]1CO1,50.4
CC(=O)C/C=C\P(C)(C)=O,0.0
CP(C)[C@@H]1CC[C@@H](O)C1=O,21.7
CC(=O)CCC(=O)P(C)C,22.6

## C15H20N6O2 (±0.3 kcal/mol)

isomer,relative enthalpy (kcal/mol)
C[C@@H]([C@H]1CN[C@@H](/C=N\c2cccc(CO)c2)OC1)n1cnnn1,0.0
C[C@@H]([C@@H]1CN[C@@H](/C=N\c2cccc(CO)c2)OC1)n1cnnn1,1.8

## C5H10O2Si (±0.18 kcal/mol)

isomer,relative enthalpy (kcal/mol)
O=C(/C=C/CO)C[SiH3],0.2
O=C(/C=C\CO)C[SiH3],0.0

## C8H11ClO2 (±0.2 kcal/mol)

isomer,relative enthalpy (kcal/mol)
CC(=O)O/C=C/[C@@H]1C[C@@H]1CCl,0.1
CC(=O)O/C=C\[C@@H]1C[C@H]1CCl,0.2
CC(=O)O/C=C\[C@@H]1C[C@@H]1CCl,0.3
CC(=O)O/C=C/[C@@H]1C[C@H]1CCl,0.0

## C13H12 (±0.6 kcal/mol)

isomer,relative enthalpy (kcal/mol)
c1ccc2cc3c(cc2c1)CCC3,0.0
C1=C[C@@H]2[C@H](C=C1)[C@H]2c1ccccc1,44.0